A relaxed molecule, calculated positions (nm). Atoms in the order of the SMILES, hydrogens last

{"atoms": ["C", "C", "C", "C", "O", "C", "C", "N", "H", "H", "H", "H", "H", "H", "H", "H", "H", "H", "H", "H", "H"],
 "positions": [[0.1562, -0.1078, -0.0897], [0.0296, -0.1913, -0.0781], [-0.0737, -0.129, 0.0162], [-0.1246, 0.0022, -0.0339], [-0.1956, -0.0166, -0.15], [-0.1061, 0.1237, 0.0189], [-0.0271, 0.1559, 0.1415], [0.0922, 0.233, 0.1047], [0.2289, -0.1552, -0.1555], [0.2031, -0.0945, 0.008], [0.1342, -0.009, -0.13], [0.0544, -0.2909, -0.041], [-0.0154, -0.2044, -0.1765], [-0.159, -0.1964, 0.026], [-0.0302, -0.1167, 0.1151], [-0.225, 0.0691, -0.1819], [-0.1478, 0.2092, -0.0336], [-0.0045, 0.0647, 0.1973], [-0.087, 0.2191, 0.2073], [0.1442, 0.2593, 0.1873], [0.1533, 0.1758, 0.0479]]}

Bonds of each atom but hydrogen, with their lengths:
C1: C2 0.1521, H9 0.1089, H10 0.1092, H11 0.1089
C2: C1 0.1521, C3 0.1531, H12 0.1091, H13 0.1090
C3: C2 0.1531, C4 0.1494, H14 0.1092, H15 0.1087
C4: C3 0.1494, O5 0.1374, C6 0.1338
O5: C4 0.1374, H16 0.0961
C6: C4 0.1338, C7 0.1494, H17 0.1087
C7: C6 0.1494, N8 0.1467, H18 0.1093, H19 0.1091
N8: C7 0.1467, H20 0.1011, H21 0.1011

Double bond: C4=C6

SMILES: CCC/C(O)=C\CN